Calculated conformers (isolated molecules, atoms numbered as in the SMILES, hydrogens last, from a machine-learned potential, ±0.004 eV)

CS[C@H]1CC[C@@H](C(F)(F)F)[C@H](C(C)C)C1:

| conformer | shape | energy above the lowest (eV) |
| --- | --- | --- |
| 1 | C1-S2-C3-C4 65°; C5-C6-C7-F8 -57°; C6-C11-C12-C13 -166°; S2 on C3 equatorial; C7 on C6 axial; C12 on C11 axial | 0.000 |
| 2 | C1-S2-C3-C4 -68°; C5-C6-C7-F8 -59°; C6-C11-C12-C13 -176°; S2 on C3 equatorial; C7 on C6 axial; C12 on C11 axial | 0.016 |
| 3 | C1-S2-C3-C4 170°; C5-C6-C7-F8 -171°; C6-C11-C12-C13 73°; S2 on C3 equatorial; C7 on C6 axial; C12 on C11 axial | 0.099 |
| 4 | C1-S2-C3-C4 168°; C5-C6-C7-F8 -51°; C6-C11-C12-C13 -74°; S2 on C3 equatorial; C7 on C6 axial; C12 on C11 axial | 0.108 |
| 5 | C1-S2-C3-C4 -58°; C5-C6-C7-F8 -54°; C6-C11-C12-C13 66° | 0.109 |

CS[C@H]1CC[C@@H](C(F)(F)F)[C@@H](C(C)C)C1:

| conformer | shape | energy above the lowest (eV) |
| --- | --- | --- |
| 1 | C1-S2-C3-C4 68°; C5-C6-C7-F8 -165°; C6-C11-C12-C13 -55°; S2 on C3 equatorial; C7 on C6 axial; C12 on C11 equatorial | 0.000 |
| 2 | C1-S2-C3-C4 -65°; C5-C6-C7-F8 -47°; C6-C11-C12-C13 -177°; S2 on C3 equatorial; C7 on C6 axial; C12 on C11 equatorial | 0.002 |
| 3 | C1-S2-C3-C4 69°; C5-C6-C7-F8 73°; C6-C11-C12-C13 94°; S2 on C3 equatorial; C7 on C6 axial; C12 on C11 equatorial | 0.048 |
| 4 | C1-S2-C3-C4 168°; C5-C6-C7-F8 73°; C6-C11-C12-C13 -143°; S2 on C3 equatorial; C7 on C6 axial; C12 on C11 equatorial | 0.048 |
| 5 | C1-S2-C3-C4 171°; C5-C6-C7-F8 79°; C6-C11-C12-C13 -47°; S2 on C3 equatorial; C7 on C6 axial; C12 on C11 equatorial | 0.094 |

CS[C@H]1CC[C@H](C(N)=O)[C@@H](CN)C1:

| conformer | shape | energy above the lowest (eV) |
| --- | --- | --- |
| 1 | C1-S2-C3-C4 63°; C5-C6-C7-N8 143°; C6-C7-N8-H23 170°; C6-C10-C11-N12 51°; C10-C11-N12-H28 62°; S2 on C3 equatorial; C7 on C6 equatorial; C11 on C10 equatorial; hydrogen bond N8-H···N12 2.28 Å | 0.000 |
| 2 | C1-S2-C3-C4 -60°; C5-C6-C7-N8 143°; C6-C7-N8-H23 170°; C6-C10-C11-N12 52°; C10-C11-N12-H28 178°; S2 on C3 equatorial; C7 on C6 equatorial; C11 on C10 equatorial; hydrogen bond N8-H···N12 2.28 Å | 0.033 |
| 3 | C1-S2-C3-C4 69°; C5-C6-C7-N8 98°; C6-C7-N8-H23 173°; C6-C10-C11-N12 -50°; C10-C11-N12-H28 -177°; S2 on C3 equatorial; C7 on C6 equatorial; C11 on C10 equatorial | 0.078 |
| 4 | C1-S2-C3-C4 171°; C5-C6-C7-N8 105°; C6-C7-N8-H23 -175°; C6-C10-C11-N12 -170°; C10-C11-N12-H28 71°; S2 on C3 equatorial; C7 on C6 equatorial; C11 on C10 equatorial | 0.096 |
| 5 | C1-S2-C3-C4 171°; C5-C6-C7-N8 -38°; C6-C7-N8-H23 177°; C6-C10-C11-N12 54°; C10-C11-N12-H28 -83°; S2 on C3 equatorial; C7 on C6 equatorial; C11 on C10 equatorial; hydrogen bond N12-H···O9 2.30 Å | 0.096 |

CS[C@H]1CC[C@H](C(N)=O)C[C@H]1C(C)C:

| conformer | shape | energy above the lowest (eV) |
| --- | --- | --- |
| 1 | C1-S2-C3-C4 71°; C5-C6-C7-N8 -176°; C6-C7-N8-H24 -12°; C10-C11-C12-C13 -66°; S2 on C3 axial; C7 on C6 axial; C12 on C11 equatorial | 0.000 |
| 2 | C1-S2-C3-C4 137°; C5-C6-C7-N8 -175°; C6-C7-N8-H24 -12°; C10-C11-C12-C13 -50°; S2 on C3 axial; C7 on C6 axial; C12 on C11 equatorial | 0.051 |
| 3 | C1-S2-C3-C4 64°; C5-C6-C7-N8 -176°; C6-C7-N8-H24 -171°; C10-C11-C12-C13 175°; S2 on C3 axial; C7 on C6 axial; C12 on C11 equatorial | 0.098 |
| 4 | C1-S2-C3-C4 73°; C5-C6-C7-N8 104°; C6-C7-N8-H24 11°; C10-C11-C12-C13 -61° | 0.173 |

CS[C@H]1CC[C@H](C(N)=O)C[C@@H]1C(C)C:

| conformer | shape | energy above the lowest (eV) |
| --- | --- | --- |
| 1 | C1-S2-C3-C4 64°; C5-C6-C7-N8 125°; C6-C7-N8-H24 177°; C10-C11-C12-C13 -67°; S2 on C3 equatorial; C7 on C6 equatorial; C12 on C11 equatorial | 0.000 |
| 2 | C1-S2-C3-C4 -72°; C5-C6-C7-N8 121°; C6-C7-N8-H24 179°; C10-C11-C12-C13 -64°; S2 on C3 equatorial; C7 on C6 equatorial; C12 on C11 equatorial | 0.004 |
| 3 | C1-S2-C3-C4 63°; C5-C6-C7-N8 -58°; C6-C7-N8-H24 -9°; C10-C11-C12-C13 -68°; S2 on C3 equatorial; C7 on C6 equatorial; C12 on C11 equatorial | 0.070 |

CS[C@H]1CC[C@@H](C(N)=O)C[C@H]1C(C)C:

| conformer | shape | energy above the lowest (eV) |
| --- | --- | --- |
| 1 | C1-S2-C3-C4 71°; C5-C6-C7-N8 -135°; C6-C7-N8-H24 -174°; C10-C11-C12-C13 175°; S2 on C3 axial; C7 on C6 equatorial; C12 on C11 equatorial | 0.000 |
| 2 | C1-S2-C3-C4 72°; C5-C6-C7-N8 59°; C6-C7-N8-H24 178°; C10-C11-C12-C13 173°; S2 on C3 axial; C7 on C6 equatorial; C12 on C11 equatorial | 0.001 |
| 3 | C1-S2-C3-C4 76°; C5-C6-C7-N8 -94°; C6-C7-N8-H24 171°; C10-C11-C12-C13 174°; S2 on C3 axial; C7 on C6 equatorial; C12 on C11 equatorial | 0.001 |
| 4 | C1-S2-C3-C4 138°; C5-C6-C7-N8 163°; C6-C7-N8-H24 -17°; C10-C11-C12-C13 -48°; S2 on C3 axial; C7 on C6 equatorial; C12 on C11 equatorial | 0.076 |
| 5 | C1-S2-C3-C4 67°; C5-C6-C7-N8 61°; C6-C7-N8-H24 -179°; C10-C11-C12-C13 -89°; S2 on C3 axial; C7 on C6 equatorial; C12 on C11 equatorial | 0.093 |